Reaction energies (calculated, gas phase, 298.15 K, ±3 kJ/mol)

reaction,heat of reaction (kJ/mol),ΔG (kJ/mol)
COc1cc(SC)[nH]n1 + ClCl (chlorine) = CSc1cc(OCCl)n[nH]1 + Cl (hydrogen chloride),-123.4,-119.9